# Enthalpies of isomers of C14H21FN2O, calculated (gas phase, 298.15 K, ±1.2 kJ/mol)

isomer: enthalpy above the lowest of these (kJ/mol)
CCC(=O)[C@@H]1N[C@@H]2CCCC[C@@]21/C=N/C1(F)CC1: 0
CCC(=O)[C@@H]1N[C@@H]2CCCC[C@@]21/C=N\C1(F)CC1: 36
CCC(=O)[C@@H]1N[C@@H]2CCCC[C@]21/C=N/C1(F)CC1: 41
CCC(=O)[C@@H]1N[C@@H]2CCCC[C@]21/C=N\C1(F)CC1: 76